**Calculated reaction energies (isolated molecules, 298.15 K, ±3 kJ/mol)**

reaction: type | ΔH (kJ/mol) | Gibbs energy of reaction (kJ/mol)
- NC(=O)C=CCC(F)(F)F + Cl -> NC(=O)C(Cl)CCC(F)(F)F: addition of hydrogen chloride to the C=C bond | -60 | -11
- NC(=O)C=CCCc1ccccc1 + C -> C=CC(N)=O + CCCc1ccccc1: exchange of groups with methane | 26 | 12
- NC(=O)C=CC[SiH3] + Cl -> NC(=O)C(Cl)CC[SiH3]: addition of hydrogen chloride to the C=C bond | -50 | -1